Geometry (calculated, gas phase, Å, at the energy minimum)

CN(C)[C@@H]1C[C@@H]1CN, C6H14N2

Rotational constants (GHz): 2.982, 1.536, 1.149

22
CN(C)[C@@H]1C[C@@H]1CN C6H14N2
C -2.291 0.349 0.911
N -1.107 0.209 0.083
C -1.457 -0.300 -1.235
C -0.148 -0.643 0.715
C 0.721 -0.037 1.778
C 1.314 -0.425 0.449
C 1.788 0.649 -0.488
N 1.951 0.111 -1.843
H -2.011 0.736 1.889
H -2.815 -0.609 1.054
H -2.983 1.048 0.442
H -1.953 -1.282 -1.177
H -2.140 0.396 -1.722
H -0.555 -0.396 -1.835
H -0.459 -1.678 0.869
H 0.966 -0.621 2.651
H 0.580 1.022 1.947
H 1.921 -1.322 0.450
H 2.710 1.087 -0.088
H 1.035 1.436 -0.524
H 2.695 -0.576 -1.851
H 2.238 0.846 -2.476

CN(C)[C@@H]1C[C@@H]1CO, C6H13NO

Rotational constants (GHz): 2.893, 1.643, 1.422

21
CN(C)[C@@H]1C[C@@H]1CO C6H13NO
C -1.741 -0.576 -1.195
N -0.380 -0.350 -0.731
C 0.536 -1.299 -1.350
C -0.306 -0.455 0.705
C -0.766 0.709 1.532
C 0.699 0.384 1.440
C 1.634 1.316 0.697
O 1.013 2.043 -0.339
H -2.103 -1.579 -0.931
H -1.778 -0.470 -2.278
H -2.403 0.162 -0.748
H 0.510 -1.179 -2.432
H 0.275 -2.338 -1.107
H 1.549 -1.107 -1.002
H -0.508 -1.449 1.104
H -1.084 1.587 0.989
H -1.292 0.505 2.452
H 1.153 -0.082 2.306
H 2.037 2.047 1.398
H 2.482 0.736 0.311
H 0.473 1.395 -0.820